# Conformers of C(=C\C1CCC1)/CCc1ccccc1, calculated (gas phase, atoms numbered as in the SMILES, hydrogens last, ±0.4 kJ/mol)

conformer  shape                                                                     energy above the lowest (kJ/mol)
1          C1-C2-C3-C4 -119°; C2-C1-C7-C8 -101°; C1-C7-C8-C9 64°; C7-C8-C9-C10 80°   0.00
2          C1-C2-C3-C4 -134°; C2-C1-C7-C8 106°; C1-C7-C8-C9 -62°; C7-C8-C9-C10 -78°  0.08
3          C1-C2-C3-C4 -126°; C2-C1-C7-C8 -113°; C1-C7-C8-C9 -62°; C7-C8-C9-C10 97°  1.20
4          C1-C2-C3-C4 -130°; C2-C1-C7-C8 115°; C1-C7-C8-C9 178°; C7-C8-C9-C10 -93°  1.44
5          C1-C2-C3-C4 135°; C2-C1-C7-C8 -111°; C1-C7-C8-C9 -61°; C7-C8-C9-C10 94°   6.00